# Electron affinities of radicals (computed, isolated molecules, 298.15 K, ±2 kJ/mol)

radical               anion                  electron affinity (kJ/mol)
COOC(=O)[CH]C(C)C     COOC(=O)[CH-]C(C)C     183
COOC(=O)[CH]C(F)(F)F  COOC(=O)[CH-]C(F)(F)F  288
COOC(=O)[CH]C(F)F     COOC(=O)[CH-]C(F)F     272